# Isomers (computed, gas phase, 298.15 K)

## C7H13F2NO (±0.9 kJ/mol)

isomer	ΔH relative to the lowest isomer listed (kJ/mol)
CN(/C=C/CCO)CC(F)F	0
CN(/C=C\CCO)CC(F)F	18

## C12H21BrFN5O3S (±1.4 kJ/mol)

isomer	ΔH relative to the lowest isomer listed (kJ/mol)
CC(C)(c1nn[nH]c1[C@](O)(F)Br)[C@H](CN)S(=O)(=O)[C@H]1CCNC1	0
CC(C)(c1nn[nH]c1[C@](O)(F)Br)[C@@H](CN)S(=O)(=O)[C@H]1CCNC1	13
CC(C)(c1nn[nH]c1[C@](O)(F)Br)[C@H](CN)S(=O)(=O)[C@@H]1CCNC1	20
CC(C)(c1nn[nH]c1[C@](O)(F)Br)[C@@H](CN)S(=O)(=O)[C@@H]1CCNC1	23

## C10H20F3N3O (±1.1 kJ/mol)

isomer	ΔH relative to the lowest isomer listed (kJ/mol)
CN(C)[C@]1(OC(F)(F)F)CCN[C@H](CCN)C1	0
CN(C)[C@]1(OC(F)(F)F)CCN[C@@H](CCN)C1	15

## C12H12N4O (±3 kJ/mol)

isomer	ΔH relative to the lowest isomer listed (kJ/mol)
CCc1cc(NC(C)=O)c2[nH]ncc2c1C#N	0
CN(c1ccccc1)c1cncc(/C=N/O)n1	221

## C9H12F2 (±0.9 kJ/mol)

isomer	ΔH relative to the lowest isomer listed (kJ/mol)
C=C(C)[C@H]1C[C@H]1/C=C/C(F)F	0
C=C(C)[C@H]1C[C@@H]1/C=C/C(F)F	5
C=C(C)[C@H]1C[C@H]1/C=C\C(F)F	9
C=C(C)[C@H]1C[C@@H]1/C=C\C(F)F	14

## C14H19BN2O3S (±1.3 kJ/mol)

isomer	ΔH relative to the lowest isomer listed (kJ/mol)
O=C(Nc1ccccc1)N[C@H]1[C@H]2CCS[C@H]2C[C@@H]1B(O)O	0
O=C(Nc1ccccc1)N[C@H]1[C@H]2CCS[C@@H]2C[C@@H]1B(O)O	14
O=C(Nc1ccccc1)N[C@H]1[C@@H]2CCS[C@H]2C[C@H]1B(O)O	22
O=C(Nc1ccccc1)N[C@H]1[C@H]2CCS[C@@H]2C[C@H]1B(O)O	29

## C18H22BrF2NS2 (±1.4 kJ/mol)

isomer	ΔH relative to the lowest isomer listed (kJ/mol)
CC(C)c1c(/C=N/[C@]2(Br)CSC[C@@H](C(C)(F)F)C2)ccc2c1CS2	0
CC(C)c1c(/C=N/[C@]2(Br)CSC[C@H](C(C)(F)F)C2)ccc2c1CS2	3
CC(C)c1c(/C=N\[C@]2(Br)CSC[C@H](C(C)(F)F)C2)ccc2c1CS2	43

## C13H18N4O4SSi (±4 kJ/mol)

isomer	ΔH relative to the lowest isomer listed (kJ/mol)
C[Si](C)(C)O[C@H](NO)c1scc(C(=O)Nc2cccnn2)c1O	0
C[Si](C)(C/N=N/c1coc(OCS(N)(=O)=O)c1)c1ccncc1	192